Acidities, computed (isolated molecules, 298.15 K, machine-learned potential, ±0.5 kcal/mol):

O=C(O)c1cncnc1:

ion formed,atom,deprotonation enthalpy (kcal/mol)
O=C([O-])c1cncnc1,O,330.3

NNC1CCC1Cl:

ion formed,atom,deprotonation enthalpy (kcal/mol)
N[N-]C1CCC1Cl,N,381.2
[NH-]NC1CCC1Cl,N,384.6

CC(=O)NCOC(=O)C(N)C=O:

ion formed,atom,deprotonation enthalpy (kcal/mol)
CC(=O)NCOC(=O)[C-](N)C=O,C,331.8
CC(=O)[N-]COC(=O)C(N)C=O,N,346.2
[CH2-]C(=O)NCOC(=O)C(N)C=O,C,360.9
CC(=O)NCOC(=O)C([NH-])C=O,N,371.1

CC(=O)CC(C)CN:

ion formed,atom,deprotonation enthalpy (kcal/mol)
CC(=O)[CH-]C(C)CN,C,361.4
[CH2-]C(=O)CC(C)CN,C,363.6
CC(=O)CC(C)C[NH-],N,388.2

C#CCC(=O)SC:

ion formed,atom,deprotonation enthalpy (kcal/mol)
C#C[CH-]C(=O)SC,C,345.8
[C-]#CCC(=O)SC,C,371.7

CCc1cc(Cl)n[nH]1:

ion formed,atom,deprotonation enthalpy (kcal/mol)
CCc1cc(Cl)n[n-]1,N,345.0

CC(=O)Cc1cc(C(C)=O)no1:

ion formed,atom,deprotonation enthalpy (kcal/mol)
CC(=O)[CH-]c1cc(C(C)=O)no1,C,335.5
[CH2-]C(=O)Cc1cc(C(C)=O)no1,C,354.0
[CH2-]C(=O)c1cc(CC(C)=O)on1,C,354.9